Relaxed molecules: calculated positions (Å); atoms in the order of the SMILES, hydrogens last

atom,x (Å),y (Å),z (Å)
O1,2.15,1.48,0.84
C2,1.68,0.38,1.10
O3,2.30,-0.47,1.93
C4,0.42,-0.11,0.55
C5,-0.06,-1.36,0.68
C6,-1.37,-1.51,-0.03
C7,-1.80,-0.05,-0.29
C8,-0.50,0.76,-0.28
C9,0.06,0.97,-1.69
O10,-0.47,0.56,-2.68
O11,1.20,1.67,-1.75
H12,3.12,-0.04,2.20
H13,0.45,-2.15,1.20
H14,-2.10,-2.06,0.56
H15,-1.23,-2.05,-0.96
H16,-2.43,0.29,0.53
H17,-2.34,0.07,-1.22
H18,-0.62,1.75,0.17
H19,1.54,1.86,-0.86

Bonds of each atom but hydrogen, with their lengths:
O1: C2 1.22
C2: O1 1.22, O3 1.34, C4 1.46
O3: C2 1.34, H12 0.96
C4: C2 1.46, C5 1.35, C8 1.51
C5: C4 1.35, C6 1.50, H13 1.07
C6: C5 1.50, C7 1.54, H14 1.09, H15 1.08
C7: C6 1.54, C8 1.53, H16 1.09, H17 1.08
C8: C4 1.51, C7 1.53, C9 1.53, H18 1.09
C9: C8 1.53, O10 1.20, O11 1.34
O10: C9 1.20
O11: C9 1.34, H19 0.97

Double bonds: O1=C2, C4=C5, C9=O10

SMILES: O=C(O)C1=CCC[C@@H]1C(=O)O


atom,x (Å),y (Å),z (Å)
O1,-0.70,1.25,1.40
C2,-1.48,0.87,0.57
O3,-2.41,-0.08,0.79
C4,-1.62,1.42,-0.83
S5,-0.10,2.16,-1.48
S6,0.88,0.57,-2.26
C7,1.66,-0.17,-0.83
O8,0.70,-0.99,-0.15
C9,1.18,-1.65,0.91
F10,2.09,-2.57,0.57
F11,1.75,-0.85,1.81
F12,0.16,-2.26,1.50
H13,-2.28,-0.38,1.70
H14,-2.36,2.22,-0.81
H15,-1.97,0.65,-1.51
H16,2.03,0.61,-0.17
H17,2.48,-0.79,-1.20

Bonds of each atom but hydrogen, with their lengths:
O1: C2 1.20
C2: O1 1.20, O3 1.35, C4 1.51
O3: C2 1.35, H13 0.97
C4: C2 1.51, S5 1.81, H14 1.09, H15 1.09
S5: C4 1.81, S6 2.02
S6: S5 2.02, C7 1.79
C7: S6 1.79, O8 1.43, H16 1.09, H17 1.09
O8: C7 1.43, C9 1.34
C9: O8 1.34, F10 1.34, F11 1.33, F12 1.33
F10: C9 1.34
F11: C9 1.33
F12: C9 1.33

Double bond: O1=C2

SMILES: O=C(O)CSSCOC(F)(F)F